Isomers, calculated (gas phase, 298.15 K)

**C13H21ClN4O2 (±1.3 kJ/mol)**

| isomer | enthalpy above the lowest of these (kJ/mol) |
| --- | --- |
| C=C[C@@H]1N[C@@]2(O)C[C@H](NC(=O)CNN)[C@]23[C@H]1[C@H](C)[C@H]3Cl | 109.7 |
| C=C[C@@H]1N[C@@]2(O)C[C@@H](NC(=O)CNN)[C@@]23[C@@H]1[C@@H](C)[C@H]3Cl | 0.0 |
| C=C[C@@H]1N[C@]2(O)C[C@@H](NC(=O)CNN)[C@@]23[C@@H]1[C@H](C)[C@H]3Cl | 118.4 |

**C15H16O (±1.1 kJ/mol)**

| isomer | enthalpy above the lowest of these (kJ/mol) |
| --- | --- |
| C=C[C@@H](Cc1ccccc1)O/C=C\C#CC | 0.0 |
| C=C[C@@H](Cc1ccccc1)O/C=C/C#CC | 1.3 |

**C10H18S2 (±0.9 kJ/mol)**

| isomer | enthalpy above the lowest of these (kJ/mol) |
| --- | --- |
| C1CC[C@@H]2CCSC[C@H]2CSC1 | 3.6 |
| C1CC[C@@H]2CCSC[C@@H]2CSC1 | 0.0 |

**C15H14F2N6O (±4 kJ/mol)**

| isomer | enthalpy above the lowest of these (kJ/mol) |
| --- | --- |
| C#CC[C@@](C)(CC#Cc1cnc(OC)c(C(F)F)n1)c1nn[nH]n1 | 220.0 |
| ONc1c(Cc2ccccc2)ccc(C(F)F)c1Nc1nnn[nH]1 | 0.0 |